Geometry and vibrations of O/N=C\CN[C@]12CCNC[C@@H]1CC2, C9H17N3O, computed (isolated molecules, Å, at the energy minimum)

30
O/N=C\CN[C@]12CCNC[C@@H]1CC2 C9H17N3O
O -3.167 -0.310 -1.058
N -3.798 0.071 0.144
C -3.037 0.828 0.833
C -1.658 1.263 0.437
N -0.739 0.136 0.566
C 0.654 0.470 0.248
C 0.865 0.861 -1.206
C 0.563 -0.406 -2.040
N 1.234 -1.649 -1.630
C 1.157 -1.970 -0.192
C 1.555 -0.729 0.573
C 1.523 -0.302 2.055
C 1.251 1.135 1.515
H -3.842 -0.849 -1.477
H -3.469 1.135 1.776
H -1.330 2.061 1.102
H -1.706 1.673 -0.579
H -1.076 -0.597 -0.043
H 0.227 1.680 -1.544
H 1.903 1.170 -1.353
H -0.514 -0.588 -2.023
H 0.824 -0.232 -3.084
H 2.213 -1.583 -1.882
H 0.140 -2.286 0.049
H 1.810 -2.822 -0.004
H 2.551 -0.453 0.209
H 0.657 -0.685 2.585
H 2.427 -0.461 2.638
H 0.601 1.785 2.097
H 2.183 1.653 1.290

Frequencies (harmonic, cm-1): 31, 57, 111, 121, 202, 211, 262, 282, 323, 349, 356, 384, 421, 470, 496, 520, 536, 578, 650, 698, 748, 753, 797, 819, 851, 880, 900, 906, 914, 927, 952, 969, 994, 1012, 1030, 1077, 1087, 1117, 1131, 1145, 1155, 1179, 1188, 1212, 1227, 1256, 1261, 1277, 1292, 1313, 1322, 1327, 1347, 1360, 1376, 1385, 1387, 1428, 1478, 1487, 1493, 1498, 1502, 1507, 1512, 1531, 1707, 2990, 3000, 3030, 3036, 3045, 3063, 3076, 3085, 3092, 3093, 3096, 3124, 3154, 3192, 3512, 3543, 3847
Zero-point energy: 700.1 kJ/mol
Entropy at 298.15 K (vibrations below 60 cm^-1 counted as 60): 450.9 J/(mol K)
Rotational constants (GHz): 1.163, 0.607, 0.493